**Enthalpies of isomers (calculated, gas phase, 298.15 K)**

C10H12BrNO (±2 kJ/mol)

isomer,relative enthalpy (kJ/mol)
Brc1ccnc(OCC2CCC2)c1,80.3
CC(=O)c1cccc(Br)c1N(C)C,45.3
CN(C)CC(=O)c1cccc(Br)c1,38.7
Cc1ccc(COC(=N)CBr)cc1,0.0

C6H9NO4S (±2 kJ/mol)

isomer,relative enthalpy (kJ/mol)
C=CO[C@@H](/C=C/[N+](=O)[O-])[S@](C)=O,632.8
C=C[C@@H](O/C=C/[S@](C)=O)[N+](=O)[O-],626.3
C#CCNS(=O)(=O)CC(=O)OC,329.6
O=C(O)[C@@H]1CC[C@H]([N+](=O)[O-])CS1,318.0
COC(=O)CC(=O)/N=C\[S@@](C)=O,258.5
CS(=O)(=O)Oc1ccc(CN)o1,244.2
COC(=O)[C@@H]1NC(=O)[C@H]1[S@@](C)=O,230.7
CC(=O)O/C=C/C=N/S(C)(=O)=O,214.0
C[S@@](=O)[C@@H]1NC(=O)[C@H]1CC(=O)O,172.8
C[S@@](=O)[C@H]1C(=O)NC(=O)[C@@H]1CO,120.7
C[S@@](=O)[C@H]1COC(=O)[C@@H]1C(N)=O,112.1
NC(=O)CC(=O)SCCC(=O)O,0.0

C7H11ClF2 (±0.8 kJ/mol)

isomer,relative enthalpy (kJ/mol)
FC(F)[C@H]1CC[C@H](Cl)CC1,0.4
FC(F)[C@H]1CC[C@@H](Cl)CC1,0.0